Conformers, computed (isolated molecules, atoms numbered as in the SMILES, hydrogens last, from a machine-learned potential, ±0.4 kJ/mol)

C#C/C=C\OCC(C)C:

conformer	shape	relative energy (kJ/mol)
1	C3-C4-O5-C6 161°; C4-O5-C6-C7 -75°; O5-C6-C7-C8 179°	0.0
2	C3-C4-O5-C6 -3°; C4-O5-C6-C7 -80°; O5-C6-C7-C8 177°	0.1
3	C3-C4-O5-C6 -171°; C4-O5-C6-C7 -174°; O5-C6-C7-C8 177°	0.4
4	C3-C4-O5-C6 0°; C4-O5-C6-C7 179°; O5-C6-C7-C8 175°	0.5
5	C3-C4-O5-C6 172°; C4-O5-C6-C7 172°; O5-C6-C7-C8 61°	1.3

C#C/C=C/OC[C@@H]1CO1:

conformer	shape	relative energy (kJ/mol)
1	C3-C4-O5-C6 -1°; C4-O5-C6-C7 -179°; O5-C6-C7-C8 -96°	0.0
2	C3-C4-O5-C6 0°; C4-O5-C6-C7 180°; O5-C6-C7-C8 153°	0.0
3	C3-C4-O5-C6 5°; C4-O5-C6-C7 -78°; O5-C6-C7-C8 171°	1.5
4	C3-C4-O5-C6 178°; C4-O5-C6-C7 -71°; O5-C6-C7-C8 153°	3.5
5	C3-C4-O5-C6 1°; C4-O5-C6-C7 -80°; O5-C6-C7-C8 -94°	5.0

C#C/C=C\OC[C@@H]1CO1:

conformer	shape	relative energy (kJ/mol)
1	C3-C4-O5-C6 -168°; C4-O5-C6-C7 80°; O5-C6-C7-C8 14°	0.0
2	C3-C4-O5-C6 178°; C4-O5-C6-C7 -71°; O5-C6-C7-C8 153°	1.1
3	C3-C4-O5-C6 3°; C4-O5-C6-C7 179°; O5-C6-C7-C8 154°	4.5
4	C3-C4-O5-C6 -1°; C4-O5-C6-C7 -179°; O5-C6-C7-C8 -95°	5.6
5	C3-C4-O5-C6 -1°; C4-O5-C6-C7 -81°; O5-C6-C7-C8 -86°	6.2

C#C/C=C\OCC=C:

conformer	shape	relative energy (kJ/mol)
1	C3-C4-O5-C6 -178°; C4-O5-C6-C7 70°; O5-C6-C7-C8 -127°	0.0
2	C3-C4-O5-C6 -179°; C4-O5-C6-C7 -180°; O5-C6-C7-C8 0°	1.2
3	C3-C4-O5-C6 0°; C4-O5-C6-C7 -179°; O5-C6-C7-C8 0°	1.4
4	C3-C4-O5-C6 0°; C4-O5-C6-C7 -178°; O5-C6-C7-C8 -125°	1.7
5	C3-C4-O5-C6 1°; C4-O5-C6-C7 81°; O5-C6-C7-C8 120°	3.0

C#C/C=C/OCCC#N:

conformer	shape	relative energy (kJ/mol)
1	C3-C4-O5-C6 0°; C4-O5-C6-C7 -180°; O5-C6-C7-C8 180°	0.0
2	C3-C4-O5-C6 -1°; C4-O5-C6-C7 -179°; O5-C6-C7-C8 66°	2.0
3	C3-C4-O5-C6 2°; C4-O5-C6-C7 80°; O5-C6-C7-C8 180°	4.6
4	C3-C4-O5-C6 2°; C4-O5-C6-C7 78°; O5-C6-C7-C8 64°	7.2
5	C3-C4-O5-C6 175°; C4-O5-C6-C7 178°; O5-C6-C7-C8 180°	7.5

C#C/C=C\OCCc1ccccc1:

conformer	shape	relative energy (kJ/mol)
1	C3-C4-O5-C6 173°; C4-O5-C6-C7 -96°; O5-C6-C7-C8 65°; C6-C7-C8-C9 87°	0.0
2	C3-C4-O5-C6 8°; C4-O5-C6-C7 78°; O5-C6-C7-C8 174°; C6-C7-C8-C9 -77°	1.0
3	C3-C4-O5-C6 1°; C4-O5-C6-C7 179°; O5-C6-C7-C8 -180°; C6-C7-C8-C9 87°	1.8
4	C3-C4-O5-C6 172°; C4-O5-C6-C7 -178°; O5-C6-C7-C8 67°; C6-C7-C8-C9 104°	2.0
5	C3-C4-O5-C6 -174°; C4-O5-C6-C7 78°; O5-C6-C7-C8 178°; C6-C7-C8-C9 -88°	2.6